Calculated enthalpies of isomers (isolated molecules, 298.15 K):

**C13H16N2S (±0.7 kcal/mol)**

isomer	enthalpy above the lowest of these (kcal/mol)
c1ccc2c(CC[C@H]3CSCN3)[nH]cc2c1	5.1
c1cc(NCC2CCCC2)c2sncc2c1	0.0
CC(C)C#C[C@]1(C)CCc2nccnc2S1	35.2
CSCN(C)c1ccnc2cc(C)ccc12	3.3
C(=N\[C@H]1CCSc2ccccc2C1)/[C@@H]1CN1	34.0

**C16H16O (±0.3 kcal/mol)**

isomer	enthalpy above the lowest of these (kcal/mol)
Cc1ccc([C@H](c2ccccc2)[C@H]2CO2)cc1	0.0
Cc1ccc([C@H](c2ccccc2)[C@@H]2CO2)cc1	0.0

**C11H10ClF3O (±0.3 kcal/mol)**

isomer	enthalpy above the lowest of these (kcal/mol)
O[C@H](/C=C/CCl)c1ccc(C(F)(F)F)cc1	0.0
O[C@H](/C=C\CCl)c1ccc(C(F)(F)F)cc1	1.9

**C10H6BrF3 (±0.6 kcal/mol)**

isomer	enthalpy above the lowest of these (kcal/mol)
FC(F)(F)c1ccc(CC#CBr)cc1	10.2
FC(F)(F)c1ccc([C@H]2C=C2Br)cc1	20.5
FC(F)(F)c1ccc(C2=C[C@H]2Br)cc1	12.1
FC(F)(F)c1ccc(C=C=CBr)cc1	0.0

**C7H9N3O3S (±0.6 kcal/mol)**

isomer	enthalpy above the lowest of these (kcal/mol)
CS(=O)(=O)c1cc(C(N)=O)cnc1N	0.0
Cc1ncc(C(=O)CS(C)(=O)=O)nn1	50.3
NS(=O)(=O)[C@H]1COc2ncncc2C1	19.7
O=C(O[C@H]1CCCCO1)c1nnsn1	37.6
NNC(=O)c1ccc(S(N)(=O)=O)cc1	27.9
C1C[C@H]2COO[C@@]2(Oc2nnns2)C1	111.1
COCC(=O)Nc1nc(C(N)=O)cs1	0.8
CC(=O)Nc1cnc(S(C)(=O)=O)cn1	18.6

**C12H12FN (±0.2 kcal/mol)**

isomer	enthalpy above the lowest of these (kcal/mol)
Nc1ccc([C@@H]2C=C[C@@H](F)C=C2)cc1	0.2
Nc1ccc([C@@H]2C=C[C@H](F)C=C2)cc1	0.0

**C11H9ClS (±0.6 kcal/mol)**

isomer	enthalpy above the lowest of these (kcal/mol)
ClCc1cccc(-c2cccs2)c1	2.3
Cc1ccc(-c2ccc(Cl)cc2)s1	0.0
ClCc1ccc(-c2cccs2)cc1	2.3

**C13H16NO2P (±0.7 kcal/mol)**

isomer	enthalpy above the lowest of these (kcal/mol)
CP(C)[C@H]1C[C@@H]1/C=C/c1ccc([N+](=O)[O-])cc1	115.0
CP(C)[C@H]1CCC=C1c1ccc([N+](=O)[O-])cc1	94.5
Cc1ccc([C@H]2C(=O)NC(=O)[C@@H]2P(C)C)cc1	0.0